Ladder of single atoms of C, H and S, C4H6S6, computed

Start (Å):
S (-0.06, 0.01, -0.01); C (-0.03, 1.27, 0.08); S (0.13, 2.57, -0.06); S (0.05, 4.98, -0.02); H (0.05, 6.21, -0.07); H (-0.05, 7.53, -0.08); S (2.60, 0.03, 0.07); S (2.61, 1.24, 0.04); C (2.61, 2.44, 0.04); H (2.72, 3.78, -0.01); C (2.67, 5.02, -0.05); H (2.56, 6.16, 0.02); H (2.65, 7.52, -0.02); C (1.27, 1.42, -0.04); S (1.34, 3.90, 0.03); H (1.37, 6.39, -0.07)

Relaxed: C3S4, CH2S2 and 2 H2 (hydrogen)
Energy released: 73.9 eV, ±2%

Relaxed positions (Å):
S -0.91 -2.11 0.12
C -0.11 -0.80 0.06
S -0.20 1.83 -0.22
S 0.17 5.77 -0.07
H -0.88 8.73 -0.26
H -1.31 9.34 -0.30
S 3.01 -1.55 0.38
S 2.37 0.26 0.19
C 3.14 1.69 0.19
H 3.96 4.59 -0.12
C 3.08 5.15 -0.38
H 3.07 5.90 -1.16
H 2.08 8.09 0.42
C 0.55 0.37 0.00
S 1.74 4.78 0.46
H 2.72 8.44 0.54

* * *

Snake of single atoms of Mg, Mg12

Start (Å):
Mg 0.05 0.04 -0.08
Mg 1.13 1.84 0.03
Mg 2.75 2.70 0.08
Mg 4.40 1.48 -0.07
Mg 5.58 -0.39 0.06
Mg 6.76 -2.10 -0.06
Mg 8.43 -2.79 -0.04
Mg 9.88 -1.26 -0.10
Mg 11.08 0.63 -0.02
Mg 12.33 2.33 -0.03
Mg 14.17 2.56 0.01
Mg 15.37 1.01 -0.10

Relaxed: Mg12
Energy released: 28.9 eV, ±2%

Heated to 2200 K, 1.5 ps at each temperature: Mg4 and 8 Mg

* * *

Table of single atoms of H and Li, H4Li18

Start (Å):
Li (-2.88, -2.01, -0.04); Li (-1.56, -1.83, -0.01); Li (-0.07, -1.99, -0.08); Li (1.20, -1.84, 0.10); Li (2.67, -1.99, -0.06); Li (2.85, -0.69, -0.13); Li (2.84, 0.60, -0.03); Li (2.88, 1.82, -0.00); Li (1.42, 1.91, 0.02); Li (0.18, 1.95, -0.07); Li (-1.24, 1.94, 0.04); Li (-2.52, 1.95, -0.05); Li (-2.84, 0.79, 0.02); Li (-2.85, -0.52, 0.04); H (-2.92, -1.91, -1.40); H (-2.83, -1.90, -2.88); Li (-2.86, 1.93, -1.43); Li (-2.90, 1.95, -2.86); H (2.95, -1.89, -1.46); H (2.86, -1.91, -2.75); Li (2.78, 1.90, -1.62); Li (3.00, 1.94, -2.82)

Relaxed: Li18 and 2 H2
Energy released: 61.8 eV, ±2%

Heated to 2200 K, 1.5 ps at each temperature: Li11, 2 Li2, 2 H2 and 3 Li

* * *

Table of single atoms of S and Zn, Zn12S10

Start (Å):
Zn (-4.20, -2.76, -0.02); S (-2.21, -2.70, 0.01); Zn (-0.14, -2.69, -0.01); Zn (1.76, -2.84, 0.09); Zn (3.74, -2.73, 0.09); Zn (4.13, -1.09, -0.00); S (4.22, 0.84, -0.11); Zn (4.19, 2.67, 0.07); S (2.17, 2.72, -0.01); S (0.20, 2.79, 0.03); S (-1.76, 2.62, -0.05); S (-3.66, 2.78, -0.05); S (-4.09, 1.14, 0.10); Zn (-4.22, -0.72, 0.01); S (-4.18, -2.72, -2.08); Zn (-4.17, -2.79, -4.14); S (-4.15, 2.63, -2.01); S (-4.10, 2.77, -4.21); Zn (4.18, -2.78, -2.12); Zn (4.10, -2.70, -4.13); Zn (4.06, 2.86, -2.00); Zn (4.11, 2.77, -4.08)

Relaxed: Zn12S10
Energy released: 38.5 eV, ±2%

Heated to 2200 K, 1.5 ps at each temperature: Zn9S10 and 3 Zn

* * *

Table of single atoms of Si, Si22

Start (Å):
Si (-4.11, -2.73, 0.04); Si (-2.20, -2.74, 0.04); Si (-0.24, -2.67, -0.04); Si (1.74, -2.76, -0.02); Si (3.68, -2.66, -0.07); Si (4.04, -1.10, 0.01); Si (4.14, 0.74, -0.06); Si (4.13, 2.74, 0.03); Si (2.18, 2.73, 0.00); Si (0.22, 2.68, 0.04); Si (-1.74, 2.74, 0.12); Si (-3.65, 2.71, 0.09); Si (-4.14, 1.17, 0.02); Si (-4.16, -0.69, 0.02); Si (-4.05, -2.72, -2.04); Si (-3.99, -2.77, -4.13); Si (-4.09, 2.73, -2.00); Si (-4.10, 2.75, -3.95); Si (4.04, -2.75, -1.99); Si (4.07, -2.74, -4.13); Si (4.06, 2.75, -2.07); Si (4.12, 2.85, -4.06)

Relaxed: Si22
Energy released: 43.6 eV, ±2%

Relaxed positions (Å):
Si -3.04 -2.76 -0.32
Si -1.27 -3.66 -1.64
Si 0.19 -0.69 -0.81
Si 0.83 -3.01 -0.93
Si 2.61 -2.93 0.68
Si 2.58 -1.09 -0.94
Si 3.32 1.08 -1.15
Si 3.99 3.17 -0.43
Si 1.81 2.69 0.17
Si 0.36 0.94 0.93
Si -1.64 1.96 0.14
Si -3.68 3.04 0.58
Si -3.82 1.20 -0.89
Si -2.20 -0.67 -0.92
Si -2.73 -2.25 -2.79
Si -0.97 -0.69 -3.14
Si -2.51 3.48 -1.51
Si -1.86 1.45 -2.38
Si 3.16 -3.31 -1.63
Si 1.82 -2.09 -3.08
Si 2.41 2.81 -2.48
Si 0.63 1.56 -1.60

* * *

Wheel of single atoms of C and N, C22N4

Start (Å):
C 4.36 0.04 -0.08
C 4.12 1.58 -0.12
C 3.33 2.67 -0.03
C 2.15 3.83 -0.09
C 0.74 4.17 0.07
C -0.82 4.20 0.13
C -2.21 3.85 -0.00
C -3.33 2.68 0.05
C -3.99 1.39 0.01
C -4.33 0.01 0.05
C -4.02 -1.54 -0.11
C -3.42 -2.69 -0.09
C -2.25 -3.85 -0.05
C -0.70 -4.22 -0.03
C 0.68 -4.20 0.10
C 2.14 -3.82 0.08
C 3.29 -2.81 -0.02
C 3.92 -1.51 -0.00
N -1.44 -0.01 -0.03
N 0.05 -0.07 0.06
N 1.48 0.02 0.00
N 2.99 -0.05 0.05
C 0.08 -2.95 0.03
C 0.01 -1.41 -0.00
C -0.02 1.46 0.02
C 0.07 2.86 -0.08

Relaxed: C22N4
Energy released: 39.7 eV, ±2%

Relaxed positions (Å):
C (3.83, 0.26, -0.81); C (3.87, 1.49, -0.89); C (3.07, 2.58, -0.67); C (2.06, 3.11, -0.22); C (0.80, 2.93, 0.36); C (-0.54, 2.94, 0.36); C (-1.80, 3.13, -0.21); C (-2.82, 2.62, -0.65); C (-3.64, 1.54, -0.86); C (-3.61, 0.32, -0.79); C (-2.77, -0.69, -0.18); C (-2.48, -1.98, -0.67); C (-1.78, -2.98, -0.81); C (-0.60, -3.48, -0.28); C (0.76, -3.49, -0.28); C (1.95, -3.01, -0.82); C (2.66, -2.02, -0.69); C (2.98, -0.73, -0.20); N (-2.03, -0.07, 0.73); N (-0.91, -0.46, 1.30); N (1.13, -0.48, 1.30); N (2.26, -0.10, 0.71); C (0.09, -2.76, 0.76); C (0.10, -1.44, 1.04); C (0.12, 0.56, 1.39); C (0.13, 1.82, 1.00)